**Proton affinities (calculated, isolated molecules, 298.15 K, ±0.02 eV)**

**O=CCO[SiH3]**

ion formed: atom; proton affinity (eV)
[OH+]=CCO[SiH3]: O; 8.300
O=CC[OH+][SiH3]: O; 8.252

**CC(O)C(F)(F)F**

CC([OH2+])C(F)(F)F: O; 7.522

**COCC(=O)CC(C)=O**

COCC(=O)CC(C)=[OH+]: O; 9.041
C[OH+]CC(=O)CC(C)=O: O; 8.877

**CCC1COCOC1**

CCC1COC[OH+]C1: O; 8.474

**CC(=O)OCC(C)OC(=O)CS(C)=O**

CC(=O)OCC(C)OC(=O)CS(C)=[OH+]: O; 9.782

**C#Cc1nc2ccc(NC(C)=O)cc2[nH]1**

C#Cc1[nH]c2cc(NC(C)=O)ccc2[nH+]1: N; 9.996
C#Cc1nc2ccc(NC(C)=[OH+])cc2[nH]1: O; 9.348

**Nc1ccc(C2C=CC2)cc1**

[NH3+]c1ccc(C2C=CC2)cc1: N; 9.246

**O=C1C(Cl)CCC1Oc1ccccc1**

[OH+]=C1C(Cl)CCC1Oc1ccccc1: O; 8.482
O=C1C(Cl)CCC1[OH+]c1ccccc1: O; 8.370

**CP(C)(=O)c1cccc(CCO)c1**

CP(C)(=[OH+])c1cccc(CCO)c1: O; 9.821

**BrC(CCc1ccco1)c1ccncc1**

BrC(CCc1ccco1)c1cc[nH+]cc1: N; 9.878

**C=CN1CC1CCO**

C=C[NH+]1CC1CCO: N; 9.900